**Conformers (calculated, isolated molecules, atoms numbered as in the SMILES, hydrogens last, from a machine-learned potential, ±0.004 eV)**

**C=NC(=O)Cc1ccco1**

| conformer | shape | ΔE (eV) |
| --- | --- | --- |
| 1 | C1-N2-C3-O4 -68°; N2-C3-C5-C6 -50°; C3-C5-C6-C7 119° | 0.000 |
| 2 | C1-N2-C3-O4 54°; N2-C3-C5-C6 170°; C3-C5-C6-C7 106° | 0.036 |
| 3 | C1-N2-C3-O4 49°; N2-C3-C5-C6 171°; C3-C5-C6-C7 9° | 0.043 |
| 4 | C1-N2-C3-O4 53°; N2-C3-C5-C6 -87°; C3-C5-C6-C7 -34° | 0.083 |

**C=NC(=O)Cc1cccs1**

| conformer | shape | ΔE (eV) |
| --- | --- | --- |
| 1 | C1-N2-C3-O4 75°; N2-C3-C5-C6 68°; C3-C5-C6-C7 -108° | 0.000 |
| 2 | C1-N2-C3-O4 -81°; N2-C3-C5-C6 -76°; C3-C5-C6-C7 -68° | 0.007 |
| 3 | C1-N2-C3-O4 -51°; N2-C3-C5-C6 -167°; C3-C5-C6-C7 -88° | 0.053 |

**CC#C/C=N/C(=O)CC**

| conformer | shape | ΔE (eV) |
| --- | --- | --- |
| 1 | C4-N5-C6-O7 42°; N5-C6-C8-C9 178° | 0.000 |
| 2 | C4-N5-C6-O7 -44°; N5-C6-C8-C9 -177° | 0.000 |
| 3 | C4-N5-C6-O7 -43°; N5-C6-C8-C9 -60° | 0.035 |
| 4 | C4-N5-C6-O7 -42°; N5-C6-C8-C9 76° | 0.039 |
| 5 | C4-N5-C6-O7 42°; N5-C6-C8-C9 -72° | 0.040 |